**Computed bond dissociation enthalpies (isolated molecules, 298.15 K, ±0.6 kcal/mol)**

**COc1ccc(CC(=O)SC)cc1**

| bond | radicals formed | bond dissociation enthalpy (kcal/mol) |
| --- | --- | --- |
| C-H | COc1c[c]c(CC(=O)SC)cc1 + [H] | 112.6 |
| C-H | COc1[c]cc(CC(=O)SC)cc1 + [H] | 112.6 |
| C-O | C[O] + CSC(=O)Cc1cc[c]cc1 | 101.9 |
| C-C | COc1cc[c]cc1 + [CH2]C(=O)SC | 98.4 |
| C-H | [CH2]Oc1ccc(CC(=O)SC)cc1 + [H] | 97.6 |
| C-H | [CH2]SC(=O)Cc1ccc(OC)cc1 + [H] | 95.6 |
| C-H | COc1ccc([CH]C(=O)SC)cc1 + [H] | 81.9 |
| C-S | COc1ccc(CC(=O)[S])cc1 + [CH3] | 75.8 |
| C-S | COc1ccc(C[C]=O)cc1 + C[S] | 75.4 |
| C-C | [CH2]c1ccc(OC)cc1 + CS[C]=O | 70.2 |
| C-O | [CH3] + CSC(=O)Cc1ccc([O])cc1 | 64.4 |

**COc1ccc(CSC(=O)CC(C)(C)C)cc1**

| bond | radicals formed | bond dissociation enthalpy (kcal/mol) |
| --- | --- | --- |
| C-H | COc1c[c]c(CSC(=O)CC(C)(C)C)cc1 + [H] | 112.6 |
| C-H | COc1[c]cc(CSC(=O)CC(C)(C)C)cc1 + [H] | 112.5 |
| C-H | [CH2]C(C)(C)CC(=O)SCc1ccc(OC)cc1 + [H] | 102.6 |
| C-O | C[O] + CC(C)(C)CC(=O)SCc1cc[c]cc1 | 102.0 |
| C-C | COc1cc[c]cc1 + [CH2]SC(=O)CC(C)(C)C | 98.9 |
| C-H | [CH2]Oc1ccc(CSC(=O)CC(C)(C)C)cc1 + [H] | 97.6 |
| C-H | COc1ccc(CSC(=O)[CH]C(C)(C)C)cc1 + [H] | 94.8 |
| C-C | COc1ccc(CSC(=O)C[C](C)C)cc1 + [CH3] | 86.4 |
| C-H | COc1ccc([CH]SC(=O)CC(C)(C)C)cc1 + [H] | 85.6 |
| C-C | COc1ccc(CS[C]=O)cc1 + [CH2]C(C)(C)C | 84.3 |
| C-C | [CH2]C(=O)SCc1ccc(OC)cc1 + C[C](C)C | 82.7 |
| C-S | COc1ccc(C[S])cc1 + CC(C)(C)C[C]=O | 77.0 |
| C-S | [CH2]c1ccc(OC)cc1 + CC(C)(C)CC(=O)[S] | 66.4 |
| C-O | [CH3] + CC(C)(C)CC(=O)SCc1ccc([O])cc1 | 64.1 |

**COc1ccc(CSC(=O)CCC(=O)O)cc1**

| bond | radicals formed | bond dissociation enthalpy (kcal/mol) |
| --- | --- | --- |
| C-H | COc1c[c]c(CSC(=O)CCC(=O)O)cc1 + [H] | 113.5 |
| C-H | COc1[c]cc(CSC(=O)CCC(=O)O)cc1 + [H] | 112.5 |
| O-H | COc1ccc(CSC(=O)CCC([O])=O)cc1 + [H] | 110.1 |
| C-O | COc1ccc(CSC(=O)CC[C]=O)cc1 + [OH] | 109.9 |
| C-O | C[O] + O=C(O)CCC(=O)SCc1cc[c]cc1 | 101.9 |
| C-C | COc1cc[c]cc1 + [CH2]SC(=O)CCC(=O)O | 98.4 |
| C-H | [CH2]Oc1ccc(CSC(=O)CCC(=O)O)cc1 + [H] | 97.5 |
| C-H | COc1ccc(CSC(=O)C[CH]C(=O)O)cc1 + [H] | 95.4 |
| C-H | COc1ccc(CSC(=O)[CH]CC(=O)O)cc1 + [H] | 94.5 |
| C-C | [CH2]CC(=O)SCc1ccc(OC)cc1 + O=[C]O | 93.7 |
| C-H | COc1ccc([CH]SC(=O)CCC(=O)O)cc1 + [H] | 85.1 |
| C-C | COc1ccc(CS[C]=O)cc1 + [CH2]CC(=O)O | 83.6 |
| C-C | [CH2]C(=O)SCc1ccc(OC)cc1 + [CH2]C(=O)O | 81.8 |
| C-S | COc1ccc(C[S])cc1 + O=[C]CCC(=O)O | 77.2 |
| C-S | [CH2]c1ccc(OC)cc1 + O=C(O)CCC(=O)[S] | 65.8 |
| C-O | [CH3] + [O]c1ccc(CSC(=O)CCC(=O)O)cc1 | 63.9 |

**CP(C)CC(=O)SCc1ccc(Cl)cc1**

| bond | radicals formed | bond dissociation enthalpy (kcal/mol) |
| --- | --- | --- |
| C-H | CP(C)CC(=O)SCc1c[c]c(Cl)cc1 + [H] | 114.4 |
| C-H | CP(C)CC(=O)SCc1[c]cc(Cl)cc1 + [H] | 113.8 |
| C-C | [CH2]SC(=O)CP(C)C + Clc1cc[c]cc1 | 99.1 |
| C-H | [CH2]P(C)CC(=O)SCc1ccc(Cl)cc1 + [H] | 98.2 |
| C-Cl | CP(C)CC(=O)SCc1cc[c]cc1 + [Cl] | 97.2 |
| C-H | CP(C)[CH]C(=O)SCc1ccc(Cl)cc1 + [H] | 91.8 |
| C-H | CP(C)CC(=O)S[CH]c1ccc(Cl)cc1 + [H] | 86.0 |
| C-C | [CH2]P(C)C + O=[C]SCc1ccc(Cl)cc1 | 81.5 |
| C-S | CP(C)C[C]=O + [S]Cc1ccc(Cl)cc1 | 78.6 |
| C-P | [CH3] + C[P]CC(=O)SCc1ccc(Cl)cc1 | 75.1 |
| C-P | C[P]C + [CH2]C(=O)SCc1ccc(Cl)cc1 | 71.2 |
| C-S | CP(C)CC(=O)[S] + [CH2]c1ccc(Cl)cc1 | 62.0 |

**CP(C)CSC(=O)CC1CCC1**

| bond | radicals formed | bond dissociation enthalpy (kcal/mol) |
| --- | --- | --- |
| C-H | CP(C)CSC(=O)CC1[CH]CC1 + [H] | 101.7 |
| C-H | CP(C)CSC(=O)CC1C[CH]C1 + [H] | 101.1 |
| C-H | [CH2]P(C)CSC(=O)CC1CCC1 + [H] | 98.2 |
| C-H | CP(C)CSC(=O)C[C]1CCC1 + [H] | 98.0 |
| C-H | CP(C)CSC(=O)[CH]C1CCC1 + [H] | 93.7 |
| C-H | CP(C)[CH]SC(=O)CC1CCC1 + [H] | 92.4 |
| C-C | [CH2]C(=O)SCP(C)C + [CH]1CCC1 | 86.0 |
| C-C | CP(C)CS[C]=O + [CH2]C1CCC1 | 83.2 |
| C-S | CP(C)C[S] + O=[C]CC1CCC1 | 75.8 |
| C-P | [CH3] + C[P]CSC(=O)CC1CCC1 | 74.9 |
| C-S | [CH2]P(C)C + O=C([S])CC1CCC1 | 74.0 |
| C-P | C[P]C + [CH2]SC(=O)CC1CCC1 | 68.7 |

**CS(=O)(=O)CC(=O)SCC(N)=O**

| bond | radicals formed | bond dissociation enthalpy (kcal/mol) |
| --- | --- | --- |
| N-H | CS(=O)(=O)CC(=O)SCC([NH])=O + [H] | 114.7 |
| C-H | [CH2]S(=O)(=O)CC(=O)SCC(N)=O + [H] | 104.9 |
| C-N | CS(=O)(=O)CC(=O)SC[C]=O + [NH2] | 102.2 |
| C-H | CS(=O)(=O)[CH]C(=O)SCC(N)=O + [H] | 100.0 |
| C-H | CS(=O)(=O)CC(=O)S[CH]C(N)=O + [H] | 95.6 |
| C-C | [CH2]S(C)(=O)=O + NC(=O)CS[C]=O | 86.5 |
| C-C | [CH2]SC(=O)CS(C)(=O)=O + N[C]=O | 83.6 |
| C-S | CS(=O)(=O)C[C]=O + NC(=O)C[S] | 79.2 |
| C-S | CS(=O)(=O)CC(=O)[S] + [CH2]C(N)=O | 77.4 |
| C-S | [CH3] + NC(=O)CSC(=O)C[S](=O)=O | 75.1 |
| C-S | C[S](=O)=O + [CH2]C(=O)SCC(N)=O | 65.0 |